## Calculated conformers (isolated molecules, atoms numbered as in the SMILES, hydrogens last, ±0.4 kJ/mol)

### CC(=O)C[C@H](C)OC(=O)CCCl

| conformer | shape | relative energy (kJ/mol) |
| --- | --- | --- |
| 1 | C1-C2-C4-C5 -179°; C2-C4-C5-C6 -74°; C4-C5-O7-C8 -77°; C5-O7-C8-O9 -1°; O7-C8-C10-C11 -135° | 0.0 |
| 2 | C1-C2-C4-C5 -164°; C2-C4-C5-C6 -174°; C4-C5-O7-C8 -153°; C5-O7-C8-O9 -5°; O7-C8-C10-C11 176° | 1.1 |
| 3 | C1-C2-C4-C5 84°; C2-C4-C5-C6 177°; C4-C5-O7-C8 -91°; C5-O7-C8-O9 -4°; O7-C8-C10-C11 -91° | 1.6 |
| 4 | C1-C2-C4-C5 179°; C2-C4-C5-C6 -73°; C4-C5-O7-C8 -79°; C5-O7-C8-O9 2°; O7-C8-C10-C11 141° | 2.6 |
| 5 | C1-C2-C4-C5 173°; C2-C4-C5-C6 64°; C4-C5-O7-C8 -75°; C5-O7-C8-O9 -9°; O7-C8-C10-C11 -57° | 3.6 |

### CC(=O)CCC(=O)O[C@H](C)CC(C)=O

| conformer | shape | relative energy (kJ/mol) |
| --- | --- | --- |
| 1 | C1-C2-C4-C5 172°; C2-C4-C5-C6 -63°; C4-C5-C6-O7 -24°; C5-C6-O8-C9 -179°; C6-O8-C9-C10 -156° | 0.0 |
| 2 | C1-C2-C4-C5 170°; C2-C4-C5-C6 -60°; C4-C5-C6-O7 -21°; C5-C6-O8-C9 -177°; C6-O8-C9-C10 -172° | 1.6 |
| 3 | C1-C2-C4-C5 -169°; C2-C4-C5-C6 64°; C4-C5-C6-O7 18°; C5-C6-O8-C9 178°; C6-O8-C9-C10 -87° | 3.2 |
| 4 | C1-C2-C4-C5 -166°; C2-C4-C5-C6 65°; C4-C5-C6-O7 16°; C5-C6-O8-C9 -180°; C6-O8-C9-C10 -157° | 6.3 |
| 5 | C1-C2-C4-C5 -178°; C2-C4-C5-C6 -177°; C4-C5-C6-O7 7°; C5-C6-O8-C9 179°; C6-O8-C9-C10 -159° | 6.5 |

### CC(=O)CCC(=O)O[C@H](C)CC1CCC1

| conformer | shape | relative energy (kJ/mol) |
| --- | --- | --- |
| 1 | C1-C2-C4-C5 161°; C2-C4-C5-C6 -64°; C4-C5-C6-O7 -12°; C5-C6-O8-C9 -176°; C6-O8-C9-C10 -157° | 0.0 |
| 2 | C1-C2-C4-C5 162°; C2-C4-C5-C6 -66°; C4-C5-C6-O7 -12°; C5-C6-O8-C9 180°; C6-O8-C9-C10 -83° | 2.9 |
| 3 | C1-C2-C4-C5 162°; C2-C4-C5-C6 -65°; C4-C5-C6-O7 -14°; C5-C6-O8-C9 -179°; C6-O8-C9-C10 -83° | 4.8 |
| 4 | C1-C2-C4-C5 -164°; C2-C4-C5-C6 65°; C4-C5-C6-O7 17°; C5-C6-O8-C9 179°; C6-O8-C9-C10 -85° | 7.4 |
| 5 | C1-C2-C4-C5 -177°; C2-C4-C5-C6 -176°; C4-C5-C6-O7 9°; C5-C6-O8-C9 -178°; C6-O8-C9-C10 -82° | 8.0 |

### CC(=O)CCC(=O)O[C@H](C)C[N+](=O)[O-]

| conformer | shape | relative energy (kJ/mol) |
| --- | --- | --- |
| 1 | C1-C2-C4-C5 175°; C2-C4-C5-C6 57°; C4-C5-C6-O7 -141°; C5-C6-O8-C9 -170°; C6-O8-C9-C10 -150° | 0.0 |
| 2 | C1-C2-C4-C5 -169°; C2-C4-C5-C6 64°; C4-C5-C6-O7 20°; C5-C6-O8-C9 -177°; C6-O8-C9-C10 -163° | 0.7 |
| 3 | C1-C2-C4-C5 180°; C2-C4-C5-C6 -60°; C4-C5-C6-O7 -34°; C5-C6-O8-C9 -176°; C6-O8-C9-C10 -161° | 1.2 |
| 4 | C1-C2-C4-C5 176°; C2-C4-C5-C6 57°; C4-C5-C6-O7 -148°; C5-C6-O8-C9 -174°; C6-O8-C9-C10 -82° | 2.4 |
| 5 | C1-C2-C4-C5 -170°; C2-C4-C5-C6 64°; C4-C5-C6-O7 24°; C5-C6-O8-C9 178°; C6-O8-C9-C10 -158° | 4.9 |

### CC(=O)CCC(=O)O[C@H](C)Cc1cccs1

| conformer | shape | relative energy (kJ/mol) |
| --- | --- | --- |
| 1 | C1-C2-C4-C5 140°; C2-C4-C5-C6 -70°; C4-C5-C6-O7 -11°; C5-C6-O8-C9 -179°; C6-O8-C9-C10 -139° | 0.0 |
| 2 | C1-C2-C4-C5 -158°; C2-C4-C5-C6 65°; C4-C5-C6-O7 9°; C5-C6-O8-C9 -177°; C6-O8-C9-C10 -87° | 1.5 |
| 3 | C1-C2-C4-C5 -165°; C2-C4-C5-C6 62°; C4-C5-C6-O7 -153°; C5-C6-O8-C9 179°; C6-O8-C9-C10 -83° | 2.0 |
| 4 | C1-C2-C4-C5 146°; C2-C4-C5-C6 -67°; C4-C5-C6-O7 -4°; C5-C6-O8-C9 -177°; C6-O8-C9-C10 -93° | 3.6 |
| 5 | C1-C2-C4-C5 163°; C2-C4-C5-C6 -65°; C4-C5-C6-O7 -13°; C5-C6-O8-C9 180°; C6-O8-C9-C10 -83° | 4.2 |